**Calculated reaction energies (gas phase, 298.15 K, machine-learned potential, ±0.7 kcal/mol)**

reaction: type; ΔH (kcal/mol); Gibbs energy of reaction (kcal/mol)
C#CC=CCC#CC + C (methane) -> C#CC (propyne) + C=CCC#CC: exchange of groups with methane; 5.9; 4.8
C#CC=CCC#CC + Cl (hydrogen chloride) -> C#CCC(Cl)CC#CC: addition of hydrogen chloride to the C=C bond; -13.3; -2.2
CSc1cncc(SC)c1 + OO (hydrogen peroxide) -> CSc1cncc(S(C)=O)c1 + O (water): oxidation of the sulfur atom with hydrogen peroxide; -50.6; -49.2
CSc1cncc(SC)c1 + O[N+](=O)[O-] (nitric acid) -> CSc1cnc([N+](=O)[O-])c(SC)c1 + O (water): nitration of the aromatic ring with nitric acid; -25.4; -24.2
O=C1CCC([N+](=O)[O-])CC1CO -> O=CC1CC([N+](=O)[O-])CCC1=O + [H][H] (hydrogen): loss of hydrogen from the alcohol; 20.9; 11.7
O=C1CCC([N+](=O)[O-])CC1CO + ClCl (chlorine) -> O=C1CCC(Cl)([N+](=O)[O-])CC1CO + Cl (hydrogen chloride): chlorination of a saturated carbon; -26.8; -25.7